**Calculated conformers (isolated molecules, atoms numbered as in the SMILES, hydrogens last, machine-learned potential, ±0.004 eV)**

**CC(=O)NN(C(=O)O)C(F)F**

{"conformer": "1", "shape": "C1-C2-N4-N5 -14°; C2-N4-N5-C6 -81°; N4-N5-C6-O7 -175°; N5-C6-O8-H16 179°; N4-N5-C9-F10 -60°", "relative_energy_ev": 0.000}
{"conformer": "2", "shape": "C1-C2-N4-N5 176°; C2-N4-N5-C6 -63°; N4-N5-C6-O7 167°; N5-C6-O8-H16 179°; N4-N5-C9-F10 -50°", "relative_energy_ev": 0.003}
{"conformer": "3", "shape": "C1-C2-N4-N5 172°; C2-N4-N5-C6 -66°; N4-N5-C6-O7 -10°; N5-C6-O8-H16 179°; N4-N5-C9-F10 -51°", "relative_energy_ev": 0.022}
{"conformer": "4", "shape": "C1-C2-N4-N5 18°; C2-N4-N5-C6 76°; N4-N5-C6-O7 -7°; N5-C6-O8-H16 179°; N4-N5-C9-F10 -58°", "relative_energy_ev": 0.027}
{"conformer": "5", "shape": "C1-C2-N4-N5 -24°; C2-N4-N5-C6 117°; N4-N5-C6-O7 172°; N5-C6-O8-H16 6°; N4-N5-C9-F10 63°", "relative_energy_ev": 0.053}

**CC(=O)NN(C(=O)O)S(C)(=O)=O**

{"conformer": "1", "shape": "C1-C2-N4-N5 159°; C2-N4-N5-C6 -64°; N4-N5-C6-O7 -7°; N5-C6-O8-H17 2°; N4-N5-S9-C10 -68°; hydrogen bond O8-H···O11 1.70 Å", "relative_energy_ev": 0.000}
{"conformer": "2", "shape": "C1-C2-N4-N5 -165°; C2-N4-N5-C6 66°; N4-N5-C6-O7 7°; N5-C6-O8-H17 -3°; N4-N5-S9-C10 69°; hydrogen bond O8-H···O11 1.70 Å", "relative_energy_ev": 0.017}
{"conformer": "3", "shape": "C1-C2-N4-N5 -174°; C2-N4-N5-C6 -82°; N4-N5-C6-O7 163°; N5-C6-O8-H17 179°; N4-N5-S9-C10 -104°", "relative_energy_ev": 0.045}
{"conformer": "4", "shape": "C1-C2-N4-N5 -179°; C2-N4-N5-C6 -83°; N4-N5-C6-O7 -14°; N5-C6-O8-H17 178°; N4-N5-S9-C10 -101°", "relative_energy_ev": 0.085}
{"conformer": "5", "shape": "C1-C2-N4-N5 20°; C2-N4-N5-C6 81°; N4-N5-C6-O7 -4°; N5-C6-O8-H17 -1°; N4-N5-S9-C10 -64°; hydrogen bond O8-H···O11 1.71 Å", "relative_energy_ev": 0.122}

**CC(=O)NN(C(=O)O)[S@](C)=O**

{"conformer": "1", "shape": "C1-C2-N4-N5 160°; C2-N4-N5-C6 -69°; N4-N5-C6-O7 -1°; N5-C6-O8-H16 12°; N4-N5-S9-C10 -100°; hydrogen bond O8-H···O11 1.74 Å", "relative_energy_ev": 0.000}
{"conformer": "2", "shape": "C1-C2-N4-N5 169°; C2-N4-N5-C6 85°; N4-N5-C6-O7 -169°; N5-C6-O8-H16 -179°; N4-N5-S9-C10 97°", "relative_energy_ev": 0.040}
{"conformer": "3", "shape": "C1-C2-N4-N5 -167°; C2-N4-N5-C6 -73°; N4-N5-C6-O7 161°; N5-C6-O8-H16 -179°; N4-N5-S9-C10 134°", "relative_energy_ev": 0.043}
{"conformer": "4", "shape": "C1-C2-N4-N5 167°; C2-N4-N5-C6 -82°; N4-N5-C6-O7 -5°; N5-C6-O8-H16 177°; N4-N5-S9-C10 -117°", "relative_energy_ev": 0.127}
{"conformer": "5", "shape": "C1-C2-N4-N5 163°; C2-N4-N5-C6 73°; N4-N5-C6-O7 153°; N5-C6-O8-H16 -20°; N4-N5-S9-C10 126°; hydrogen bond N4-H···O11 1.96 Å; hydrogen bond O8-H···O3 1.65 Å", "relative_energy_ev": 0.186}

**CC(=O)NN(C(=O)O)[N+](=O)[O-]**

{"conformer": "1", "shape": "C1-C2-N4-N5 169°; C2-N4-N5-C6 -64°; N4-N5-C6-O7 -20°; N5-C6-O8-H16 -6°; N4-N5-N9-O10 -170°; hydrogen bond O8-H···O10 1.67 Å", "relative_energy_ev": 0.000}
{"conformer": "2", "shape": "C1-C2-N4-N5 -14°; C2-N4-N5-C6 -84°; N4-N5-C6-O7 5°; N5-C6-O8-H16 1°; N4-N5-N9-O10 -3°; hydrogen bond O8-H···O11 1.66 Å", "relative_energy_ev": 0.104}
{"conformer": "3", "shape": "C1-C2-N4-N5 -167°; C2-N4-N5-C6 -61°; N4-N5-C6-O7 144°; N5-C6-O8-H16 -180°; N4-N5-N9-O10 175°", "relative_energy_ev": 0.118}
{"conformer": "4", "shape": "C1-C2-N4-N5 178°; C2-N4-N5-C6 60°; N4-N5-C6-O7 36°; N5-C6-O8-H16 -179°; N4-N5-N9-O10 2°", "relative_energy_ev": 0.137}
{"conformer": "5", "shape": "C1-C2-N4-N5 -14°; C2-N4-N5-C6 136°; N4-N5-C6-O7 141°; N5-C6-O8-H16 -179°; N4-N5-N9-O10 165°", "relative_energy_ev": 0.203}